Calculated conformers (gas phase, atoms numbered as in the SMILES, hydrogens last, machine-learned potential, ±0.4 kJ/mol):

CN(CBr)C(=O)CC1CC1:

conformer: shape | relative energy (kJ/mol)
1: C1-N2-C3-Br4 77°; C1-N2-C5-O6 10°; N2-C5-C7-C8 177°; C5-C7-C8-C9 -156° | 0.0
2: C1-N2-C3-Br4 76°; C1-N2-C5-O6 9°; N2-C5-C7-C8 -77°; C5-C7-C8-C9 -74° | 1.7
3: C1-N2-C3-Br4 70°; C1-N2-C5-O6 -168°; N2-C5-C7-C8 -177°; C5-C7-C8-C9 158° | 3.6
4: C1-N2-C3-Br4 71°; C1-N2-C5-O6 -167°; N2-C5-C7-C8 176°; C5-C7-C8-C9 -88° | 3.6
5: C1-N2-C3-Br4 72°; C1-N2-C5-O6 -169°; N2-C5-C7-C8 -82°; C5-C7-C8-C9 -143° | 3.8

C[S@@](=O)C(=N)CC1CCC1:

1: C1-S2-C4-N5 -110°; S2-C4-C6-C7 102°; C4-C6-C7-C8 -174°; hydrogen bond N5-H···O3 2.10 Å | 0.0
2: C1-S2-C4-N5 -108°; S2-C4-C6-C7 85°; C4-C6-C7-C8 172°; hydrogen bond N5-H···O3 2.10 Å | 0.0
3: C1-S2-C4-N5 -113°; S2-C4-C6-C7 -113°; C4-C6-C7-C8 -172°; hydrogen bond N5-H···O3 2.10 Å | 1.4
4: C1-S2-C4-N5 -108°; S2-C4-C6-C7 98°; C4-C6-C7-C8 -48°; hydrogen bond N5-H···O3 2.08 Å | 2.0

C#CCCC(=O)C[SiH3]:

1: C2-C3-C4-C5 -180°; C3-C4-C5-O6 5°; C4-C5-C7-Si8 93° | 0.0
2: C2-C3-C4-C5 70°; C3-C4-C5-O6 27°; C4-C5-C7-Si8 89° | 1.5
3: C2-C3-C4-C5 -180°; C3-C4-C5-O6 0°; C4-C5-C7-Si8 -179° | 4.2
4: C2-C3-C4-C5 -65°; C3-C4-C5-O6 -74°; C4-C5-C7-Si8 84° | 4.8

18
C#CCCC(=O)C[SiH3] conformer 1, 0.0 kJ/mol
C -3.9380 0.4296 -1.0348
C -2.8667 -0.1222 -1.0080
C -1.5521 -0.7574 -0.9645
C -0.4719 0.2213 -0.5213
C 0.8995 -0.4145 -0.4701
O 1.0897 -1.5537 -0.8399
C 2.0063 0.4291 0.0965
Si 2.2068 0.1230 1.9448
H -4.8885 0.9010 -1.0654
H -1.3012 -1.1570 -1.9462
H -1.5754 -1.6098 -0.2863
H -0.7026 0.6368 0.4628
H -0.4240 1.0755 -1.2014
H 2.9430 0.1576 -0.3898
H 1.8110 1.4911 -0.0577
H 0.9328 0.4174 2.6309
H 3.2565 1.0147 2.4703
H 2.5748 -1.2826 2.1802

18
C#CCCC(=O)C[SiH3] conformer 2, 1.5 kJ/mol
C -2.3401 0.0741 1.7538
C -2.2001 -0.1061 0.5704
C -1.9773 -0.2965 -0.8618
C -0.5783 0.1563 -1.2684
C 0.5018 -0.7641 -0.7275
O 0.2748 -1.9310 -0.4935
C 1.8507 -0.1534 -0.4911
Si 1.9663 0.5650 1.2499
H -2.4761 0.2181 2.7965
H -2.7255 0.2641 -1.4213
H -2.0954 -1.3515 -1.1061
H -0.3915 1.1802 -0.9428
H -0.4813 0.1442 -2.3576
H 2.0455 0.6516 -1.2021
H 2.6155 -0.9231 -0.5895
H 0.9495 1.6195 1.4240
H 1.7533 -0.4998 2.2434
H 3.3081 1.1524 1.4237

18
C#CCCC(=O)C[SiH3] conformer 3, 4.2 kJ/mol
C 0.7274 3.9550 -1.6745
C 0.1666 3.0696 -1.0793
C -0.4816 1.9715 -0.3667
C 0.3587 0.7009 -0.4161
C -0.2898 -0.4561 0.3070
O -1.3694 -0.3422 0.8499
C 0.4608 -1.7663 0.3278
Si -0.4934 -3.0974 1.2524
H 1.2106 4.7434 -2.1954
H -1.4630 1.7784 -0.7981
H -0.6552 2.2555 0.6707
H 1.3450 0.8713 0.0215
H 0.5429 0.3987 -1.4496
H 0.6654 -2.0767 -0.7006
H 1.4429 -1.6060 0.7814
H -0.6974 -2.7077 2.6572
H 0.3147 -4.3344 1.2161
H -1.7852 -3.3575 0.5961

18
C#CCCC(=O)C[SiH3] conformer 4, 4.8 kJ/mol
C 3.0268 0.6858 0.1893
C 2.0997 0.6816 0.9596
C 0.9548 0.6524 1.8692
C -0.2449 -0.0977 1.2738
C -0.7731 0.6491 0.0613
O -1.4016 1.6761 0.2070
C -0.4868 0.0706 -1.2913
Si -1.7326 -1.2626 -1.7559
H 3.8520 0.7024 -0.4785
H 0.6496 1.6727 2.1029
H 1.2537 0.1767 2.8025
H -1.0409 -0.1289 2.0167
H 0.0428 -1.1163 1.0160
H -0.5414 0.8642 -2.0360
H 0.5093 -0.3755 -1.3037
H -1.7065 -2.3436 -0.7500
H -1.3733 -1.8194 -3.0728
H -3.0876 -0.6873 -1.8101

CS[C@@H]1C[C@@H](C(=O)O)CCC1=O:

1: C1-S2-C3-C4 -171°; C4-C5-C6-O7 14°; C5-C6-O8-H20 -179° | 0.0
2: C1-S2-C3-C4 -173°; C4-C5-C6-O7 108°; C5-C6-O8-H20 179° | 0.8
3: C1-S2-C3-C4 -78°; C4-C5-C6-O7 7°; C5-C6-O8-H20 -179° | 9.9
4: C1-S2-C3-C4 -76°; C4-C5-C6-O7 114°; C5-C6-O8-H20 179° | 10.0
5: C1-S2-C3-C4 62°; C4-C5-C6-O7 127°; C5-C6-O8-H20 -179° | 11.7

CS[C@@H]1C[C@H](C(=O)O)CCC1=O:

1: C1-S2-C3-C4 -172°; C4-C5-C6-O7 -108°; C5-C6-O8-H20 -178° | 0.0
2: C1-S2-C3-C4 -172°; C4-C5-C6-O7 -14°; C5-C6-O8-H20 178° | 0.4
3: C1-S2-C3-C4 62°; C4-C5-C6-O7 -18°; C5-C6-O8-H20 178° | 1.4
4: C1-S2-C3-C4 -68°; C4-C5-C6-O7 -110°; C5-C6-O8-H20 -178° | 2.5
5: C1-S2-C3-C4 63°; C4-C5-C6-O7 126°; C5-C6-O8-H20 -179° | 4.1

Fc1ccc(C2=C[C@@H](Cc3ccccc3)C2)cc1:

1: C4-C5-C6-C7 180°; C7-C8-C9-C10 -71°; C8-C9-C10-C11 94° | 0.0
2: C4-C5-C6-C7 -175°; C7-C8-C9-C10 -67°; C8-C9-C10-C11 91° | 0.0
3: C4-C5-C6-C7 178°; C7-C8-C9-C10 48°; C8-C9-C10-C11 96° | 2.3
4: C4-C5-C6-C7 -176°; C7-C8-C9-C10 54°; C8-C9-C10-C11 -77° | 2.3
5: C4-C5-C6-C7 6°; C7-C8-C9-C10 55°; C8-C9-C10-C11 101° | 2.3